Computed positions (bohr), relaxed molecules. Atoms in the order of the SMILES, hydrogens last

atom x y z
N1 -3.158 8.422 -7.658
C2 -2.565 7.298 -5.877
C3 -1.823 5.903 -3.674
C4 0.460 6.461 -2.467
C5 1.166 5.105 -0.343
C6 -0.376 3.184 0.598
C7 0.415 1.732 2.918
O8 2.957 0.902 2.810
C9 3.421 -0.837 0.817
C10 1.894 -3.227 1.051
C11 2.001 -4.653 3.267
C12 0.593 -6.850 3.518
C13 -0.932 -7.629 1.523
Cl14 -2.686 -10.372 1.822
C15 -1.069 -6.245 -0.698
C16 0.344 -4.037 -0.912
C17 -2.638 2.631 -0.627
C18 -3.380 3.988 -2.749
H19 1.651 7.947 -3.204
H20 2.937 5.514 0.594
H21 -0.867 0.135 3.205
H22 0.317 2.941 4.581
H23 5.434 -1.248 0.938
H24 3.052 0.043 -1.016
H25 3.184 -4.022 4.810
H26 0.666 -7.961 5.228
H27 -2.268 -6.880 -2.220
H28 0.228 -2.929 -2.627
H29 -3.827 1.125 0.081
H30 -5.137 3.563 -3.697

Bonds of each atom but hydrogen, with their lengths:
N1: C2 2.188
C2: N1 2.188, C3 2.711
C3: C2 2.711, C4 2.642, C18 2.636
C4: C3 2.642, C5 2.617, H19 2.042
C5: C4 2.617, C6 2.637, H20 2.045
C6: C5 2.637, C7 2.849, C17 2.631
C7: C6 2.849, O8 2.676, H21 2.068, H22 2.058
O8: C7 2.676, C9 2.685
C9: O8 2.685, C10 2.846, H23 2.058, H24 2.067
C10: C9 2.846, C11 2.637, C16 2.629
C11: C10 2.637, C12 2.622, H25 2.044
C12: C11 2.622, C13 2.629, H26 2.041
C13: C12 2.629, Cl14 3.270, C15 2.621
Cl14: C13 3.270
C15: C13 2.621, C16 2.630, H27 2.039
C16: C10 2.629, C15 2.630, H28 2.045
C17: C6 2.631, C18 2.626, H29 2.045
C18: C3 2.636, C17 2.626, H30 2.041

Triple bond: N1#C2
Aromatic bonds: C3:C4, C3:C18, C4:C5, C5:C6, C6:C17, C10:C11, C10:C16, C11:C12, C12:C13, C13:C15, C15:C16, C17:C18

SMILES: N#Cc1ccc(COCc2ccc(Cl)cc2)cc1


atom x y z
C1 -1.565 3.996 2.695
C2 -0.225 1.696 2.400
C3 -1.135 0.750 0.193
C4 -0.577 -1.506 -1.312
C5 1.912 -1.651 -2.710
C6 1.457 -3.282 -0.441
O7 -2.877 2.337 -0.765
N8 -3.151 4.404 0.847
H9 -1.445 5.366 4.197
H10 1.155 0.874 3.641
H11 -2.197 -2.314 -2.252
H12 3.175 -0.065 -2.495
H13 1.896 -2.523 -4.552
H14 2.442 -2.803 1.278
H15 1.140 -5.275 -0.726

Bonds of each atom but hydrogen, with their lengths:
C1: C2 2.678, N8 2.469, H9 2.036
C2: C1 2.678, C3 2.568, H10 2.030
C3: C2 2.568, C4 2.769, O7 2.544
C4: C3 2.769, C5 2.858, C6 2.837, H11 2.040
C5: C4 2.858, C6 2.831, H12 2.039, H13 2.038
C6: C4 2.837, C5 2.831, H14 2.038, H15 2.038
O7: C3 2.544, N8 2.636
N8: C1 2.469, O7 2.636

Aromatic bonds: C1:C2, C1:N8, C2:C3, C3:O7, O7:N8

SMILES: c1cc(C2CC2)on1


atom x y z
C1 -5.480 -5.767 -2.369
C2 -3.552 -4.556 -2.415
C3 -1.228 -3.065 -2.335
C4 -0.960 -1.705 0.179
N5 -0.604 -3.362 2.366
C6 1.703 -2.409 3.032
O7 3.130 -2.838 4.751
C8 1.671 -0.576 0.776
C9 1.788 2.191 1.458
C10 1.282 3.888 -0.788
C11 1.602 6.683 -0.373
O12 0.653 3.022 -2.813
H13 -7.175 -6.841 -2.381
H14 0.396 -4.306 -2.607
H15 -1.220 -1.661 -3.844
H16 -2.507 -0.365 0.435
H17 -1.718 -4.681 3.164
H18 3.073 -1.050 -0.654
H19 3.628 2.663 2.268
H20 0.400 2.644 2.925
H21 0.619 7.279 1.334
H22 0.901 7.718 -1.999
H23 3.602 7.102 -0.102

Bonds of each atom but hydrogen, with their lengths:
C1: C2 2.277, H13 2.007
C2: C1 2.277, C3 2.762
C3: C2 2.762, C4 2.871, H14 2.062, H15 2.061
C4: C3 2.871, N5 2.767, C8 2.925, H16 2.063
N5: C4 2.767, C6 2.583, H17 1.902
C6: N5 2.583, O7 2.275, C8 2.907
O7: C6 2.275
C8: C4 2.925, C6 2.907, C9 2.852, H18 2.058
C9: C8 2.852, C10 2.860, H19 2.065, H20 2.070
C10: C9 2.860, C11 2.844, O12 2.290
C11: C10 2.844, H21 2.058, H22 2.051, H23 2.061
O12: C10 2.290

Double bonds: C6=O7, C10=O12
Triple bond: C1#C2

SMILES: C#CC[C@H]1NC(=O)[C@@H]1CC(C)=O


atom x y z
O1 -2.175 4.644 -3.128
B2 -1.983 2.070 -3.277
O3 -2.480 0.975 -5.553
C4 -1.222 0.304 -0.996
C5 -0.673 1.717 1.469
C6 0.031 -0.088 3.610
C7 2.255 -1.707 2.842
F8 2.810 -3.386 4.800
C9 1.724 -3.182 0.457
C10 1.030 -1.391 -1.696
H11 -1.789 5.289 -1.482
H12 -2.920 2.206 -6.810
H13 -2.840 -0.951 -0.658
H14 0.893 3.040 1.170
H15 -2.307 2.841 2.045
H16 -1.563 -1.334 4.024
H17 0.486 0.945 5.333
H18 3.936 -0.531 2.590
H19 0.155 -4.473 0.831
H20 3.369 -4.322 -0.029
H21 2.663 -0.202 -2.143
H22 0.600 -2.464 -3.398

Bonds of each atom but hydrogen, with their lengths:
O1: B2 2.585, H11 1.810
B2: O1 2.585, O3 2.574, C4 2.983
O3: B2 2.574, H12 1.814
C4: B2 2.983, C5 2.894, C10 2.904, H13 2.075
C5: C4 2.894, C6 2.887, H14 2.072, H15 2.065
C6: C5 2.887, C7 2.856, H16 2.065, H17 2.060
C7: C6 2.856, F8 2.638, C9 2.854, H18 2.067
F8: C7 2.638
C9: C7 2.854, C10 2.885, H19 2.066, H20 2.060
C10: C4 2.904, C9 2.885, H21 2.069, H22 2.057

C7 [C@@H]: H18, F8, C9 clockwise seen from C6

SMILES: OB(O)[C@@H]1CC[C@@H](F)CC1